Isomers (calculated, isolated molecules, 298.15 K):

C5H5N3O (±0.018 eV):

isomer	ΔH relative to the lowest isomer listed (eV)
CC(=O)c1ncncn1	0.000
COc1n[nH]cc1C#N	0.789
CC(=O)c1ccnnn1	1.633
CC(=O)c1cnnnc1	1.754

C6H11FN2O (±0.009 eV):

isomer	ΔH relative to the lowest isomer listed (eV)
CC(=O)N/C=C\N(C)CF	0.000
CC(=O)N/C=C/N(C)CF	0.050